Calculated electron affinities of radicals (gas phase, 298.15 K, ±0.5 kcal/mol)

radical: anion, electron affinity (kcal/mol)
[CH2]C(=O)c1cnccc1F: [CH2-]C(=O)c1cnccc1F, 53.7
[CH2]C(=O)c1cnccc1N: [CH2-]C(=O)c1cnccc1N, 53.9
CC(=O)c1cnccc1[NH]: CC(=O)c1cnccc1[NH-], 64.1